Reaction enthalpies from bond strengths (computed, isolated molecules, 298.15 K, bond dissociation enthalpies in kJ/mol, ±2 kJ/mol):

C#CCC1=CC1CC#N + hydrogen fluoride, F → fluoromethylacetylene, C#CCF + N#CCC1C=C1: ΔH 80.4 kJ/mol
  broken: C-C in C#CCC1=CC1CC#N 375.6, F-H in hydrogen fluoride, F 570.3
  formed: C-F in fluoromethylacetylene, C#CCF 407.9, C-H in N#CCC1C=C1 457.6

C#CCC1=CC1CN + hydrogen, [H][H] → propyne, C#CC + NCC1C=C1: ΔH -28.8 kJ/mol
  broken: C-C in C#CCC1=CC1CN 367.9, H-H in hydrogen, [H][H] 435.4
  formed: C-H in propyne, C#CC 382.9, C-H in NCC1C=C1 449.2